Conformers of CO[C@]1(N)CN[C@]2([C@H](C)N)[C@@H](O)SCS[C@H]21 (computed, isolated molecules, atoms numbered as in the SMILES, hydrogens last, from a machine-learned potential, ±0.4 kJ/mol):

conformer: shape | energy above the lowest (kJ/mol)
1: C1-O2-C3-N4 171°; O2-C3-N4-H20 53°; N6-C7-C8-C9 62°; C7-C8-N10-H29 70°; C7-C11-O12-H32 37°; N6 on C7 equatorial; C8 on C7 axial; O12 on C11 equatorial; C3 on C16 equatorial; hydrogen bond O12-H···N10 1.77 Å | 0.0
2: C1-O2-C3-N4 -67°; O2-C3-N4-H20 -51°; N6-C7-C8-C9 -46°; C7-C8-N10-H29 168°; C7-C11-O12-H32 44°; hydrogen bond O12-H···N10 1.81 Å | 11.1
3: C1-O2-C3-N4 -68°; O2-C3-N4-H20 68°; N6-C7-C8-C9 -46°; C7-C8-N10-H29 -76°; C7-C11-O12-H32 48°; hydrogen bond O12-H···N10 1.84 Å | 14.8
4: C1-O2-C3-N4 53°; O2-C3-N4-H20 -70°; N6-C7-C8-C9 -49°; C7-C8-N10-H29 171°; C7-C11-O12-H32 41°; hydrogen bond O12-H···N10 1.80 Å | 17.0
5: C1-O2-C3-N4 54°; O2-C3-N4-H20 51°; N6-C7-C8-C9 -47°; C7-C8-N10-H29 -74°; C7-C11-O12-H32 48°; hydrogen bond O12-H···N10 1.84 Å | 20.0